Calculated enthalpies of isomers (gas phase, 298.15 K)

**C5H11BO5 (±0.2 kcal/mol)**

isomer	ΔH relative to the lowest isomer listed (kcal/mol)
CO[C@](O)(C[C@@H]1CO1)B(O)O	2.3
CO[C@](O)(C[C@H]1CO1)B(O)O	0.0

**C8H12N2O2S (±0.6 kcal/mol)**

isomer	ΔH relative to the lowest isomer listed (kcal/mol)
C=C[C@H](CC#N)N/C=C\S(C)(=O)=O	57.2
C[S@](=O)[C@@](N)(O)Cc1ccncc1	31.5
CS(=O)(=O)[C@H](N)Cc1ccncc1	26.0
NCNS(=O)(=O)Cc1ccccc1	21.5
CC(=O)N[C@](N)(O)Cc1cccs1	0.0

**C10H15N2P (±0.2 kcal/mol)**

isomer	ΔH relative to the lowest isomer listed (kcal/mol)
CP(C)/C=N\Cc1ccc(N)cc1	2.0
CP(C)/C=N/Cc1ccc(N)cc1	0.0